## Bond dissociation enthalpy by substituent (computed, gas phase, 298.15 K, from a machine-learned potential, ±2 kJ/mol)

substituent	molecule	product	bond dissociation enthalpy (kJ/mol)
H	C=Cc1cccc(C)c1	C=Cc1c[c]cc(C)c1 + [H]	470.4
2-hydroxyethyl	C=Cc1cccc(CCCO)c1	C=Cc1c[c]cc(CCCO)c1 + [H]	470.6
benzyl	C=Cc1cccc(CCc2ccccc2)c1	C=Cc1c[c]cc(CCc2ccccc2)c1 + [H]	470.6
chloro	C=Cc1cccc(CCl)c1	C=Cc1c[c]cc(CCl)c1 + [H]	472.0
carbamoyl	C=Cc1cccc(CC(N)=O)c1	C=Cc1c[c]cc(CC(N)=O)c1 + [H]	472.1

substituent	molecule	product	bond dissociation enthalpy (kJ/mol)
cyclobutyl	CC(=O)c1ccc(C2CCC2)o1	CC(=O)c1c[c]c(C2CCC2)o1 + [H]	501.9
aminomethyl	CC(=O)c1ccc(CN)o1	CC(=O)c1c[c]c(CN)o1 + [H]	502.1
dimethylamino	CC(=O)c1ccc(N(C)C)o1	CC(=O)c1c[c]c(N(C)C)o1 + [H]	503.6
methoxycarbonyl	COC(=O)c1ccc(C(C)=O)o1	COC(=O)c1[c]cc(C(C)=O)o1 + [H]	505.5
chloro	CC(=O)c1ccc(Cl)o1	CC(=O)c1c[c]c(Cl)o1 + [H]	507.8

substituent	molecule	product	bond dissociation enthalpy (kJ/mol)
cyano	N#CCC(Cl)C#N	N#C[CH]CC#N + [Cl]	297.2
acetamido	CC(=O)NC(Cl)CC#N	CC(=O)N[CH]CC#N + [Cl]	324.9
chloro	N#CCC(Cl)Cl	N#CC[CH]Cl + [Cl]	328.5
H	N#CCCCl	[CH2]CC#N + [Cl]	351.6
isopropyl	CC(C)C(Cl)CC#N	CC(C)[CH]CC#N + [Cl]	356.0